Geometry (calculated, gas phase, Å, at the energy minimum)

**C=Cc1cc(C)c(C(N)=O)c(C(F)(F)N(N)C(N)=O)c1C, C13H16F2N4O2**

Rotational constants (GHz): 0.398, 0.297, 0.217

37
C13H16F2N4O2
C -0.349 1.175 -0.088
C 1.450 -0.443 0.240
C -0.076 -0.658 -1.768
H -3.564 -2.345 -1.896
C -1.916 -1.929 -0.768
C -0.068 4.077 2.153
H -1.558 2.807 -0.771
H -0.657 4.902 2.526
N 1.588 -2.837 0.378
C -1.546 1.721 -0.829
H 1.007 4.144 2.258
H -2.474 1.353 -0.385
H 2.948 -1.270 2.468
H -1.429 -1.795 -3.665
H -3.493 -3.086 -0.316
H 3.191 0.375 3.067
N -3.158 -2.419 -0.982
H 1.483 1.890 2.677
F 0.743 -1.688 -2.113
C -0.650 3.026 1.570
F 0.049 0.219 -2.805
H 3.981 -0.168 1.577
H 2.016 -3.710 0.124
C 1.184 1.376 1.773
N -2.048 -1.271 -3.056
C 1.887 0.250 1.376
H -1.728 3.025 1.461
C 2.210 -1.714 -0.062
O -1.277 -2.133 0.250
N -1.440 -1.113 -1.796
C 3.070 -0.228 2.170
H 0.589 -2.805 0.519
O 3.332 -1.697 -0.530
H -1.550 1.455 -1.878
H -2.174 -0.353 -3.461
C 0.353 0.024 -0.488
C 0.075 1.843 1.070

**C[C@H](C/C=C/[C@H]1C[C@@H]2CC[C@H](CCO)[C@@H]2CN1)N(N)c1nnon1, C16H28N6O2**

Rotational constants (GHz): 0.729, 0.061, 0.059

52
C16H28N6O2
N 1.200 -5.234 2.512
C -0.109 -3.355 1.580
H 3.216 -3.481 2.602
C 0.235 6.289 -2.501
C -0.785 4.119 -1.616
H 0.168 6.622 -4.420
H -0.704 6.804 -2.269
H 1.294 3.080 0.113
H -0.071 -0.117 -0.926
H -0.805 -0.738 1.995
N 0.409 1.268 0.615
H -0.509 -3.056 2.551
H 0.934 2.068 -1.287
H 0.258 -2.371 -0.362
H 0.064 3.058 -3.309
H 1.315 4.566 -1.870
C 2.233 -3.024 2.499
H -0.954 1.088 -2.627
C 0.824 -6.335 1.803
H -2.254 0.988 0.875
H -1.702 4.708 -1.504
O 0.435 -7.761 0.306
N 0.452 -7.515 2.430
C -0.090 -2.182 0.651
C -0.783 3.096 -0.473
H 1.318 0.872 0.819
H 1.852 -2.786 3.490
H -2.534 1.754 -2.966
C -1.855 2.098 -0.922
C 1.284 -3.963 1.782
H 1.260 -5.742 4.420
C -1.850 0.799 -0.123
O 0.238 5.852 -3.855
H -0.762 -4.130 1.168
C -1.603 1.943 -2.434
H 0.527 5.463 -0.578
N 0.807 -6.452 0.501
C -0.921 3.254 -2.887
C 0.558 2.392 -0.304
H -2.828 2.580 -0.790
C 0.393 5.086 -1.596
H -0.250 -5.449 3.878
H -2.490 0.054 -0.601
H -1.483 3.774 -3.659
H 1.697 -4.224 0.806
H 2.332 -2.099 1.934
N 0.712 -5.128 3.834
H -1.045 3.555 0.483
C -0.447 0.222 0.053
C -0.463 -0.947 0.985
H 1.058 6.988 -2.327
N 0.224 -8.355 1.521